Conformers of CC(=O)CC[SiH2]N(C)C, calculated (gas phase, atoms numbered as in the SMILES, hydrogens last, ±0.1 kcal/mol)

conformer	shape	relative energy (kcal/mol)
1	C1-C2-C4-C5 -145°; C2-C4-C5-Si6 78°; C4-C5-Si6-N7 -51°; C5-Si6-N7-C8 -69°	0.00
2	C1-C2-C4-C5 -178°; C2-C4-C5-Si6 -178°; C4-C5-Si6-N7 54°; C5-Si6-N7-C8 52°	0.88
3	C1-C2-C4-C5 -167°; C2-C4-C5-Si6 71°; C4-C5-Si6-N7 49°; C5-Si6-N7-C8 54°	1.12
4	C1-C2-C4-C5 178°; C2-C4-C5-Si6 179°; C4-C5-Si6-N7 -58°; C5-Si6-N7-C8 88°	1.27
5	C1-C2-C4-C5 179°; C2-C4-C5-Si6 177°; C4-C5-Si6-N7 177°; C5-Si6-N7-C8 -161°	1.49